# Proton affinities (calculated, isolated molecules, 298.15 K, machine-learned potential, ±0.5 kcal/mol)

## OCCCOc1ccccc1

ion formed	atom	proton affinity (kcal/mol)
OCCC[OH+]c1ccccc1	O	207.1

## COc1ccc(CCC#N)cc1

ion formed	atom	proton affinity (kcal/mol)
COc1ccc(CCC#[NH+])cc1	N	195.0
C[OH+]c1ccc(CCC#N)cc1	O	187.6